Computed reaction enthalpies from bond strengths (gas phase, 298.15 K, bond dissociation enthalpies in kJ/mol, ±2 kJ/mol)

O=[N+]([O-])c1ccc(C=S)cc1 + [H][H] -> O=[N+]([O-])c1ccccc1 + C=S: ΔH -0.0 kJ/mol
  broken: C-C in O=[N+]([O-])c1ccc(C=S)cc1 423.7, H-H in [H][H] 435.4
  formed: C-H in O=[N+]([O-])c1ccccc1 474.3, C-H in C=S 384.8

Cc1ccc2nc(C)[nH]c2c1 + ClCl -> Cl + Cc1nc2ccc(C)c(Cl)c2[nH]1: ΔH -129.7 kJ/mol
  broken: H-C in Cc1ccc2nc(C)[nH]c2c1 473.8, Cl-Cl in ClCl 242.0
  formed: H-Cl in Cl 431.1, C-Cl in Cc1nc2ccc(C)c(Cl)c2[nH]1 414.4